Heats of reaction, computed (gas phase, 298.15 K, ±2 kJ/mol):

reaction	type	heat of reaction (kJ/mol)
O=C1OCC1C1CO1 + chlorine, ClCl ⇌ O=C1OCC1C1(Cl)CO1 + hydrogen chloride, Cl	chlorination of a saturated carbon	-130
O=C1OCC1C1CO1 + water, O ⇌ O=C1OCC1C(O)CO	opening of the epoxide with water	-108